# Tautomers (computed, isolated molecules, 298.15 K, ±2 kJ/mol)

| tautomer A | tautomer B | ΔH (A to B) (kJ/mol) | ΔG (A to B) (kJ/mol) | B at equilibrium (%) |
| --- | --- | --- | --- | --- |
| NCc1cnc(Cl)[nH]1 | NCc1c[nH]c(Cl)n1 | 2 | 1 | 38 |
| C=CC(N)C(=O)NCC(=C)O | C=CC(N)C(=O)NCC(C)=O | -41 | -47 | >99 |
| C=CC(=N)C(O)NCC(C)=O | C=CC(N)C(=O)NCC(C)=O | -82 | -85 | >99 |
| C=CC(N)C(=O)NC=C(C)O | C=CC(N)C(=O)NCC(C)=O | -24 | -32 | >99 |
| C=CC(N)=C(O)NCC(C)=O | C=CC(N)C(=O)NCC(C)=O | -67 | -69 | >99 |
| OC=CC=Cc1ccco1 | O=CCC=Cc1ccco1 | -11 | -13 | >99 |